**Electron affinities of radicals, computed (gas phase, 298.15 K, ±0.018 eV)**

| radical | anion | electron affinity (eV) |
| --- | --- | --- |
| C[C](Br)C(N)=O | C[C-](Br)C(N)=O | 1.688 |
| CC(Br)CCC[O] | CC(Br)CCC[O-] | 2.279 |
| CC(Br)C([NH])=O | CC(Br)C([NH-])=O | 3.204 |